# Conformers (computed, gas phase, atoms numbered as in the SMILES, hydrogens last, ±0.4 kJ/mol)

## C[S@](=O)[SiH2]Cc1ccncc1

conformer	shape	relative energy (kJ/mol)
1	C1-S2-Si4-C5 160°; S2-Si4-C5-C6 62°; Si4-C5-C6-C7 -87°	0.00
2	C1-S2-Si4-C5 86°; S2-Si4-C5-C6 -68°; Si4-C5-C6-C7 99°	0.12
3	C1-S2-Si4-C5 87°; S2-Si4-C5-C6 -70°; Si4-C5-C6-C7 -83°	0.18
4	C1-S2-Si4-C5 168°; S2-Si4-C5-C6 -171°; Si4-C5-C6-C7 -88°	5.31

## CSC[SiH2]C#N

conformer	shape	relative energy (kJ/mol)
1	C1-S2-C3-Si4 -83°; S2-C3-Si4-C5 175°	0.00
2	C1-S2-C3-Si4 92°; S2-C3-Si4-C5 -61°	1.14
3	C1-S2-C3-Si4 180°; S2-C3-Si4-C5 179°	1.18
4	C1-S2-C3-Si4 -177°; S2-C3-Si4-C5 69°	3.07
5	C1-S2-C3-Si4 -81°; S2-C3-Si4-C5 -69°	3.44

13
CSC[SiH2]C#N conformer 1, 0.00 kJ/mol
C -1.5477 -1.6525 0.0061
S -0.4303 -1.2476 -1.3467
C 0.8745 -0.3973 -0.4115
Si 0.3394 1.3671 -0.1597
C 1.5618 2.2403 0.9309
N 2.3441 2.7586 1.6125
H -1.8917 -0.7580 0.5195
H -2.4037 -2.1548 -0.4376
H -1.0639 -2.3255 0.7107
H 1.7763 -0.4326 -1.0227
H 1.0839 -0.9363 0.5121
H -0.9581 1.4515 0.5239
H 0.3155 2.0873 -1.4376

13
CSC[SiH2]C#N conformer 2, 1.14 kJ/mol
C -0.7709 1.4666 -1.1675
S -1.5388 -0.1090 -0.7486
C -0.0592 -1.1507 -0.5681
Si 0.5203 -1.1777 1.2013
C 0.9615 0.5498 1.7044
N 1.2586 1.6331 1.9926
H -0.2069 1.3767 -2.0934
H -0.1329 1.8290 -0.3666
H -1.5868 2.1699 -1.3157
H 0.7100 -0.8158 -1.2641
H -0.3433 -2.1605 -0.8678
H -0.5519 -1.6314 2.0948
H 1.7403 -1.9800 1.3987

13
CSC[SiH2]C#N conformer 3, 1.18 kJ/mol
C 0.9055 1.1624 2.1998
S -0.4580 0.1973 1.5300
C 0.1137 0.0102 -0.1684
Si -1.1327 -0.9816 -1.1382
C -0.4868 -1.1119 -2.8686
N -0.0585 -1.1740 -3.9444
H 0.9968 2.1110 1.6756
H 0.6771 1.3525 3.2456
H 1.8377 0.6062 2.1326
H 1.0762 -0.5049 -0.1910
H 0.2344 0.9885 -0.6381
H -2.4344 -0.3063 -1.2118
H -1.2711 -2.3495 -0.6230

13
CSC[SiH2]C#N conformer 4, 3.07 kJ/mol
C -2.2372 1.1634 -0.1944
S -0.9280 0.4798 0.8342
C 0.3519 0.2701 -0.4152
Si 1.8574 -0.5396 0.3289
C 1.4418 -2.2938 0.7407
N 1.1892 -3.3987 0.9849
H -2.5296 0.4540 -0.9653
H -3.0865 1.3524 0.4575
H -1.9199 2.0997 -0.6481
H 0.6413 1.2389 -0.8297
H -0.0152 -0.3561 -1.2315
H 2.2722 0.1133 1.5773
H 2.9626 -0.5833 -0.6393

## CSC[SiH2][C@H]1CO1

conformer	shape	relative energy (kJ/mol)
1	C1-S2-C3-Si4 -174°; S2-C3-Si4-C5 82°; C3-Si4-C5-C6 -21°	0.00
2	C1-S2-C3-Si4 92°; S2-C3-Si4-C5 -54°; C3-Si4-C5-C6 -131°	1.04
3	C1-S2-C3-Si4 172°; S2-C3-Si4-C5 -66°; C3-Si4-C5-C6 -132°	1.56
4	C1-S2-C3-Si4 -81°; S2-C3-Si4-C5 -68°; C3-Si4-C5-C6 -134°	2.24
5	C1-S2-C3-Si4 -178°; S2-C3-Si4-C5 -55°; C3-Si4-C5-C6 100°	2.65

17
CSC[SiH2][C@H]1CO1 conformer 1, 0.00 kJ/mol
C -2.6270 -0.4194 1.3958
S -1.2327 -1.1828 0.5505
C 0.0897 -0.0855 1.0925
Si 1.7025 -0.4958 0.2278
C 1.7206 0.3059 -1.4594
C 0.4836 0.7119 -2.1431
O 1.2635 1.6860 -1.4592
H -3.5159 -0.9859 1.1285
H -2.7514 0.6132 1.0760
H -2.4889 -0.4591 2.4742
H 0.2199 -0.1655 2.1728
H -0.1622 0.9510 0.8531
H 2.8263 0.0458 1.0179
H 1.8675 -1.9574 0.0911
H 2.5824 0.1532 -2.1032
H -0.4745 0.4832 -1.6933
H 0.4965 0.8010 -3.2220

17
CSC[SiH2][C@H]1CO1 conformer 2, 1.04 kJ/mol
C -2.2639 0.8660 0.1728
S -1.3868 0.8462 1.7468
C -0.5355 -0.7553 1.5992
Si 1.1656 -0.5221 0.8573
C 1.0447 0.4033 -0.7595
C 1.7173 -0.0906 -1.9706
O 0.3280 -0.3319 -1.7944
H -2.7716 1.8259 0.1126
H -1.5833 0.7652 -0.6690
H -3.0044 0.0691 0.1433
H -1.1578 -1.4312 1.0117
H -0.4634 -1.1740 2.6034
H 1.9989 0.2485 1.8019
H 1.8085 -1.8239 0.5675
H 0.8006 1.4615 -0.7541
H 2.3451 -0.9709 -1.9129
H 1.9582 0.6142 -2.7561

17
CSC[SiH2][C@H]1CO1 conformer 3, 1.56 kJ/mol
C -3.3127 0.4610 0.0430
S -1.8334 -0.1076 0.8961
C -0.8608 -0.6654 -0.5133
Si 0.8706 -1.1163 0.0403
C 1.7518 0.4226 0.6161
C 3.1110 0.7318 0.1461
O 1.9966 1.3605 -0.4702
H -3.9933 0.8471 0.7982
H -3.0673 1.2561 -0.6576
H -3.7919 -0.3627 -0.4818
H -0.7783 0.1406 -1.2462
H -1.3429 -1.5207 -0.9907
H 0.8132 -2.1144 1.1279
H 1.6280 -1.6579 -1.1060
H 1.4414 0.9158 1.5319
H 3.6385 0.0193 -0.4762
H 3.7293 1.3903 0.7426

17
CSC[SiH2][C@H]1CO1 conformer 4, 2.24 kJ/mol
C -0.9947 2.4616 1.5092
S 0.4408 1.3885 1.6757
C 0.8545 1.1744 -0.0795
Si -0.2321 -0.1400 -0.8481
C 0.2252 -1.7856 -0.1013
C 0.4182 -2.9669 -0.9559
O 1.5494 -2.2319 -0.5132
H -0.7072 3.4175 1.0758
H -1.3827 2.6273 2.5113
H -1.7680 1.9962 0.9025
H 1.8904 0.8322 -0.1101
H 0.8174 2.1413 -0.5827
H -1.6561 0.1624 -0.5904
H -0.0097 -0.2460 -2.3068
H 0.0243 -1.9823 0.9471
H 0.2145 -2.8983 -2.0176
H 0.3159 -3.9504 -0.5161

## CSC[SiH2][SiH3]

conformer	shape	relative energy (kJ/mol)
1	C1-S2-C3-Si4 -177°; S2-C3-Si4-Si5 53°	0.00
2	C1-S2-C3-Si4 -61°; S2-C3-Si4-Si5 -41°	0.71
3	C1-S2-C3-Si4 -179°; S2-C3-Si4-Si5 -179°	1.94
4	C1-S2-C3-Si4 -77°; S2-C3-Si4-Si5 177°	3.71

15
CSC[SiH2][SiH3] conformer 1, 0.00 kJ/mol
C 2.1235 0.1826 -1.9302
S 1.1217 -0.6447 -0.6842
C -0.4086 0.2884 -0.8502
Si -1.6577 -0.3057 0.4293
Si -0.7079 -0.2602 2.5562
H 2.2315 1.2386 -1.6918
H 1.6803 0.0682 -2.9172
H 3.1041 -0.2874 -1.9221
H -0.2109 1.3488 -0.6777
H -0.8159 0.1720 -1.8560
H -2.8308 0.5949 0.3761
H -2.1059 -1.6728 0.0906
H -1.7616 -0.4305 3.5796
H -0.0487 1.0450 2.7754
H 0.2869 -1.3372 2.7224

15
CSC[SiH2][SiH3] conformer 2, 0.71 kJ/mol
C -1.3307 -0.1795 1.7450
S -0.5306 -1.5623 0.9157
C 1.1264 -0.8809 0.6592
Si 1.1374 0.6642 -0.4184
Si -0.3660 0.3775 -2.1741
H -1.4332 0.6830 1.0890
H -0.7820 0.1008 2.6421
H -2.3227 -0.5224 2.0296
H 1.6231 -0.7258 1.6185
H 1.6738 -1.6670 0.1358
H 0.7606 1.8513 0.3815
H 2.5097 0.8956 -0.9244
H -0.1313 1.4155 -3.2015
H -0.1741 -0.9490 -2.7949
H -1.7603 0.4990 -1.7031

15
CSC[SiH2][SiH3] conformer 3, 1.94 kJ/mol
C 2.4813 -0.6359 -1.8831
S 1.0268 0.4238 -1.8308
C 0.3377 -0.0877 -0.2482
Si -1.2582 0.8420 0.1145
Si -2.0876 0.1620 2.1818
H 2.1926 -1.6848 -1.8695
H 3.1425 -0.4224 -1.0453
H 3.0042 -0.4226 -2.8126
H 0.1269 -1.1597 -0.2659
H 1.0578 0.1049 0.5506
H -0.9918 2.2955 0.1364
H -2.2425 0.5595 -0.9511
H -3.3369 0.8776 2.5120
H -2.3622 -1.2907 2.1732
H -1.0905 0.4384 3.2380

15
CSC[SiH2][SiH3] conformer 4, 3.71 kJ/mol
C -1.8779 2.0173 -0.3349
S -0.2309 2.3846 0.2893
C 0.6429 0.8975 -0.2715
Si 0.2906 -0.6002 0.8103
Si 1.3483 -2.5064 -0.0186
H -2.2730 1.1022 0.0997
H -1.8668 1.9390 -1.4204
H -2.5152 2.8494 -0.0458
H 0.4157 0.7213 -1.3246
H 1.7061 1.1357 -0.2127
H 0.7714 -0.3119 2.1769
H -1.1667 -0.8482 0.8718
H 1.1035 -3.6678 0.8615
H 0.8446 -2.8275 -1.3715
H 2.8075 -2.2850 -0.1096

## CS[SiH2]CCl

conformer	shape	relative energy (kJ/mol)
1	C1-S2-Si3-C4 79°; S2-Si3-C4-Cl5 -65°	0.00
2	C1-S2-Si3-C4 74°; S2-Si3-C4-Cl5 -178°	0.01
3	C1-S2-Si3-C4 -180°; S2-Si3-C4-Cl5 -180°	2.82
4	C1-S2-Si3-C4 64°; S2-Si3-C4-Cl5 61°	3.38
5	C1-S2-Si3-C4 173°; S2-Si3-C4-Cl5 63°	5.62

12
CS[SiH2]CCl conformer 1, 0.00 kJ/mol
C -0.9877 1.4565 -1.1647
S 0.7591 1.4547 -0.6424
Si 0.7075 0.0969 0.9733
C 0.6690 -1.7070 0.4519
Cl -0.8588 -2.0722 -0.4127
H -1.2351 0.5374 -1.6838
H -1.1031 2.3023 -1.8360
H -1.6408 1.5880 -0.3066
H -0.4757 0.3530 1.8162
H 1.9625 0.3122 1.7191
H 0.7176 -2.3746 1.3104
H 1.4857 -1.9472 -0.2246

12
CS[SiH2]CCl conformer 2, 0.01 kJ/mol
C -0.1009 0.3522 2.0883
S 0.3176 1.5938 0.8215
Si 0.8079 0.2921 -0.7759
C -0.7287 -0.4856 -1.5207
Cl -0.2047 -1.6086 -2.8179
H -0.3617 0.9016 2.9878
H 0.7538 -0.2863 2.2930
H -0.9529 -0.2495 1.7851
H 1.6732 -0.7971 -0.2869
H 1.4815 1.1025 -1.8017
H -1.2987 -1.0681 -0.8008
H -1.3864 0.2530 -1.9718

12
CS[SiH2]CCl conformer 3, 2.82 kJ/mol
C -0.1612 2.1933 1.0444
S -0.2239 0.4108 1.4175
Si 0.0915 -0.3228 -0.5464
C 0.0576 -2.1919 -0.4298
Cl 0.3347 -2.8619 -2.0686
H 0.8071 2.4676 0.6346
H -0.3102 2.7141 1.9854
H -0.9530 2.4705 0.3538
H 1.3953 0.1260 -1.0695
H -0.9737 0.1393 -1.4562
H -0.9031 -2.5643 -0.0834
H 0.8388 -2.5807 0.2182

12
CS[SiH2]CCl conformer 4, 3.38 kJ/mol
C 0.8753 0.2327 -1.8129
S -0.7539 0.9120 -1.3622
Si -1.1574 -0.3185 0.3039
C 0.0670 -0.0643 1.7061
Cl 0.0108 1.6192 2.3026
H 0.8139 -0.8396 -1.9793
H 1.1729 0.7199 -2.7366
H 1.6133 0.4528 -1.0460
H -1.0527 -1.7440 -0.0800
H -2.5151 0.0120 0.7626
H 1.0901 -0.2657 1.3950
H -0.1642 -0.7165 2.5469

## CS[SiH2]CNC(C)=O

conformer	shape	relative energy (kJ/mol)
1	C1-S2-Si3-C4 -63°; S2-Si3-C4-N5 -52°; Si3-C4-N5-C6 97°; C4-N5-C6-C7 -172°	0.00
2	C1-S2-Si3-C4 -81°; S2-Si3-C4-N5 117°; Si3-C4-N5-C6 -50°; C4-N5-C6-C7 -179°	4.06
3	C1-S2-Si3-C4 -62°; S2-Si3-C4-N5 -46°; Si3-C4-N5-C6 -157°; C4-N5-C6-C7 180°	4.13
4	C1-S2-Si3-C4 61°; S2-Si3-C4-N5 46°; Si3-C4-N5-C6 157°; C4-N5-C6-C7 178°	4.27
5	C1-S2-Si3-C4 162°; S2-Si3-C4-N5 -53°; Si3-C4-N5-C6 -153°; C4-N5-C6-C7 -177°	8.09

19
CS[SiH2]CNC(C)=O conformer 1, 0.00 kJ/mol
C 2.2443 -0.2087 -1.3960
S 0.8123 -1.2755 -1.7680
Si -0.6776 0.1976 -2.0152
C -0.9726 1.1878 -0.4367
N -1.2108 0.3411 0.7192
C -0.2049 0.0273 1.5768
C -0.5341 -1.0081 2.6206
O 0.8952 0.5542 1.5140
H 3.1074 -0.8657 -1.3422
H 2.3979 0.5129 -2.1946
H 2.1028 0.2869 -0.4394
H -1.9053 -0.5480 -2.3603
H -0.3366 1.1505 -3.0937
H -0.0934 1.7901 -0.2093
H -1.8103 1.8751 -0.5727
H -2.0449 -0.2165 0.7489
H -1.5870 -1.2818 2.6352
H -0.2451 -0.6237 3.5951
H 0.0625 -1.8954 2.4185

19
CS[SiH2]CNC(C)=O conformer 2, 4.06 kJ/mol
C -2.3670 0.0370 -1.8166
S -2.8559 -0.9511 -0.3700
Si -1.4628 -0.4720 1.1448
C 0.2230 -1.3505 1.0848
N 1.3477 -0.4489 0.8933
C 1.3222 0.4628 -0.0987
C 2.5323 1.3448 -0.2471
O 0.3397 0.5697 -0.8238
H -3.2018 -0.0241 -2.5097
H -2.1978 1.0701 -1.5329
H -1.4678 -0.3604 -2.2714
H -2.1519 -1.0418 2.3256
H -1.2721 0.9739 1.3565
H 0.3698 -1.8649 2.0338
H 0.1996 -2.1092 0.2979
H 2.1848 -0.5685 1.4321
H 3.3415 1.0707 0.4261
H 2.2352 2.3727 -0.0494
H 2.8813 1.2900 -1.2752

19
CS[SiH2]CNC(C)=O conformer 3, 4.13 kJ/mol
C -0.3636 2.7146 1.2260
S 0.8768 2.5091 -0.0937
Si -0.3387 1.5063 -1.5186
C -0.9263 -0.1235 -0.7996
N 0.1622 -0.8324 -0.1609
C 0.1260 -2.1808 0.0137
C 1.3333 -2.7801 0.6913
O -0.8083 -2.8604 -0.3719
H -1.1941 3.3223 0.8771
H 0.1318 3.2250 2.0465
H -0.7267 1.7514 1.5753
H -1.5203 2.3199 -1.8670
H 0.5290 1.2971 -2.6900
H -1.7538 0.0455 -0.1028
H -1.3300 -0.7534 -1.5947
H 0.9305 -0.3050 0.2168
H 2.0201 -2.0311 1.0795
H 0.9943 -3.4197 1.5019
H 1.8577 -3.4046 -0.0290

19
CS[SiH2]CNC(C)=O conformer 4, 4.27 kJ/mol
C -2.9093 0.6240 -0.1638
S -2.3488 -1.0090 -0.7471
Si -0.7598 -0.3773 -2.0075
C 0.5170 0.5418 -0.9863
N 0.8145 -0.1738 0.2363
C 1.9849 0.0177 0.9027
C 2.1306 -0.7547 2.1904
O 2.8502 0.7688 0.4900
H -2.1166 1.1410 0.3710
H -3.2538 1.2299 -0.9975
H -3.7381 0.4488 0.5157
H -0.2030 -1.6190 -2.5704
H -1.2485 0.5180 -3.0746
H 0.1799 1.5625 -0.7783
H 1.4401 0.6438 -1.5606
H 0.1127 -0.7765 0.6312
H 3.1393 -1.1540 2.2425
H 1.4100 -1.5646 2.2821
H 1.9989 -0.0675 3.0243